**Calculated geometry and vibrations (isolated molecules, Å, at the energy minimum)**

N#C[C@H]1CC[C@@H](CF)CC1, C8H12FN:

Harmonic vibrations (cm^-1): 64, 109, 151, 162, 218, 259, 324, 346, 418, 438, 445, 536, 583, 662, 802, 813, 816, 902, 934, 958, 983, 986, 1052, 1061, 1100, 1113, 1130, 1166, 1176, 1215, 1240, 1286, 1298, 1321, 1327, 1348, 1365, 1376, 1393, 1400, 1418, 1433, 1487, 1494, 1499, 1507, 1520, 2286, 3010, 3024, 3029, 3041, 3042, 3045, 3070, 3078, 3098, 3099, 3101, 3103
Zero-point energy: 500.4 kJ/mol
Entropy at 298.15 K (vibrations below 60 cm^-1 counted as 60): 399.1 J/(mol K)
Rotational constants (GHz): 2.394, 0.784, 0.762

22
N#C[C@H]1CC[C@@H](CF)CC1
C 1.787 -0.086 1.733
H -0.711 -0.694 2.502
H -0.635 2.457 -1.157
F -2.526 1.814 -1.365
H 0.884 -0.092 -2.164
H -1.141 -1.659 1.095
H -2.055 0.639 0.877
H 1.192 -2.064 1.630
H -0.447 1.316 1.073
N 2.456 0.750 2.170
C 1.176 -1.227 -0.360
C 0.924 -1.121 1.150
C -1.167 1.585 -1.542
C -0.551 -0.802 1.430
H -1.354 -0.496 -1.200
C -0.999 0.452 0.690
C 0.721 0.030 -1.092
H 0.614 -2.089 -0.727
H -0.986 1.498 -2.613
H 1.334 0.878 -0.770
H 2.232 -1.421 -0.548
C -0.750 0.331 -0.811

COc1ccc([C@@H]2C(=O)NC(=O)[C@H]2N)cc1, C11H12N2O3:

Harmonic vibrations (cm^-1): 21, 45, 55, 96, 125, 137, 172, 206, 220, 265, 294, 304, 352, 381, 406, 424, 474, 519, 536, 570, 620, 634, 643, 657, 660, 734, 743, 798, 824, 840, 864, 866, 922, 943, 961, 974, 1031, 1061, 1082, 1130, 1139, 1179, 1183, 1199, 1213, 1218, 1228, 1236, 1282, 1303, 1339, 1346, 1350, 1372, 1393, 1407, 1457, 1480, 1507, 1518, 1558, 1630, 1648, 1667, 1806, 1848, 2972, 3023, 3047, 3091, 3160, 3172, 3175, 3208, 3222, 3500, 3590, 3623
Zero-point energy: 585.5 kJ/mol
Entropy at 298.15 K (vibrations below 60 cm^-1 counted as 60): 500.1 J/(mol K)
Rotational constants (GHz): 1.312, 0.261, 0.239

28
COc1ccc([C@@H]2C(=O)NC(=O)[C@H]2N)cc1
H -2.122 -3.045 -2.993
C -0.714 -1.687 -2.196
C -0.661 0.956 -0.706
O -0.343 -1.126 -3.193
O 1.013 3.759 0.835
N -0.785 -2.956 1.203
H 2.528 1.558 1.382
C -1.291 -2.190 0.085
C 2.156 4.018 1.626
H 2.111 3.473 2.571
N -1.701 -2.666 -2.160
O -2.751 -4.016 -0.612
H 3.072 3.750 1.097
C 1.305 0.120 0.371
C 1.631 1.407 0.803
H 1.962 -0.701 0.627
H -2.022 -1.420 0.367
C -0.352 2.237 -0.289
H 2.150 5.084 1.822
C 0.164 -0.126 -0.378
H -1.490 -3.624 1.490
H 0.685 -2.167 -0.703
H -0.596 -2.351 1.991
H -0.982 3.076 -0.546
C 0.796 2.469 0.472
C -2.017 -3.101 -0.889
C -0.199 -1.527 -0.769
H -1.547 0.798 -1.308

C=C(CO/C=C/[SiH3])C(N)=O, C6H11NO2Si:

Harmonic vibrations (cm^-1): 38, 61, 85, 107, 144, 152, 198, 231, 294, 310, 375, 396, 479, 525, 534, 596, 647, 661, 666, 704, 777, 817, 822, 870, 952, 953, 976, 982, 987, 989, 998, 1038, 1131, 1181, 1249, 1259, 1288, 1370, 1386, 1407, 1447, 1512, 1627, 1648, 1690, 1766, 2247, 2249, 2253, 3022, 3082, 3157, 3173, 3187, 3258, 3575, 3709
Zero-point energy: 426.1 kJ/mol
Entropy at 298.15 K (vibrations below 60 cm^-1 counted as 60): 451.0 J/(mol K)
Rotational constants (GHz): 3.228, 0.411, 0.378

21
C=C(CO/C=C/[SiH3])C(N)=O
C 0.259 -1.376 -1.616
Si -1.469 2.291 2.985
H 0.012 -3.098 -2.774
C -0.421 -2.445 -2.032
C -1.070 1.251 1.513
H -0.385 0.601 -1.086
C -0.340 -0.402 -0.650
C 0.021 0.474 1.515
H 2.126 0.106 -0.655
H -0.406 2.094 3.990
H -1.716 1.266 0.644
H -2.770 1.911 3.570
O 2.025 -1.747 -3.174
O 0.463 -0.350 0.533
N 2.349 -0.151 -1.601
H 3.301 -0.062 -1.907
C 1.622 -1.132 -2.205
H 0.696 0.427 2.360
H -1.351 -0.714 -0.386
H -1.541 3.720 2.622
H -1.406 -2.667 -1.647

C=C(CO/C=C\[SiH3])C(N)=O, C6H11NO2Si:

Harmonic vibrations (cm^-1): 33, 47, 67, 76, 98, 146, 232, 292, 314, 345, 377, 401, 488, 523, 562, 588, 650, 671, 686, 714, 749, 759, 794, 823, 949, 952, 957, 963, 970, 975, 990, 1048, 1114, 1129, 1219, 1268, 1310, 1383, 1390, 1404, 1444, 1503, 1626, 1663, 1685, 1762, 2241, 2249, 2260, 3048, 3119, 3150, 3151, 3187, 3253, 3564, 3702
Zero-point energy: 425.1 kJ/mol
Entropy at 298.15 K (vibrations below 60 cm^-1 counted as 60): 454.2 J/(mol K)
Rotational constants (GHz): 1.929, 0.625, 0.537

21
C=C(CO/C=C\[SiH3])C(N)=O
H 1.929 -2.226 -2.881
C -0.484 1.576 2.433
H 1.262 -2.986 0.415
N -1.711 0.964 -0.919
O -2.837 1.595 0.941
H -2.588 0.794 -1.380
H 0.237 -3.795 -2.235
O 0.993 0.192 -0.423
C -0.467 1.425 1.108
H -0.889 0.499 -1.265
C 1.149 -0.941 0.318
Si 0.728 -2.417 -2.044
C -1.786 1.329 0.389
H 1.334 -0.776 1.375
H 0.434 1.655 2.999
H 0.860 2.192 -0.397
H -0.310 -1.475 -2.512
H 1.664 1.512 1.027
C 0.823 1.394 0.341
H -1.428 1.637 2.955
C 1.088 -2.148 -0.247

OB(O)c1onc2c1CC2, C5H6BNO3:

Harmonic vibrations (cm^-1): 49, 112, 119, 218, 256, 316, 357, 499, 528, 558, 596, 603, 634, 713, 716, 760, 794, 854, 885, 1008, 1034, 1038, 1046, 1089, 1099, 1143, 1204, 1218, 1249, 1365, 1403, 1468, 1474, 1486, 1564, 1648, 3084, 3093, 3139, 3157, 3867, 3897
Zero-point energy: 307.1 kJ/mol
Entropy at 298.15 K (vibrations below 60 cm^-1 counted as 60): 386.2 J/(mol K)
Rotational constants (GHz): 2.762, 0.971, 0.725

16
OB(O)c1onc2c1CC2
H 2.480 1.191 -0.407
H -0.793 1.337 -1.967
C -0.676 0.286 -1.715
O -0.201 -0.683 1.787
H 1.741 -0.265 3.099
H -2.908 0.193 -1.344
C -0.201 0.014 -0.290
O 2.836 1.058 0.471
H -0.110 -0.216 -2.495
C -1.401 -0.623 0.051
H -2.218 -1.363 -1.861
C 0.557 -0.034 0.836
C -2.026 -0.441 -1.320
N -1.463 -1.061 1.274
O 2.403 0.186 2.572
B 1.980 0.419 1.309

CC(C)C(=O)OO, C4H8O3:

Harmonic vibrations (cm^-1): 16, 158, 214, 223, 270, 302, 305, 393, 480, 493, 675, 775, 879, 906, 944, 966, 987, 1126, 1139, 1188, 1216, 1347, 1405, 1409, 1425, 1497, 1498, 1499, 1511, 1523, 1792, 3046, 3046, 3080, 3127, 3129, 3130, 3135, 3515
Zero-point energy: 321.6 kJ/mol
Entropy at 298.15 K (vibrations below 60 cm^-1 counted as 60): 362.8 J/(mol K)
Rotational constants (GHz): 4.963, 1.639, 1.598

15
CC(C)C(=O)OO
O 1.244 0.852 1.078
O -0.178 2.854 1.601
H 0.379 0.643 -2.117
H -0.981 -1.541 1.359
O -0.743 1.826 0.768
H -1.453 0.022 -0.531
H 0.641 -1.825 0.717
C -0.423 -0.248 -0.300
C -0.385 -1.577 0.448
H 1.434 -0.554 -1.356
H -0.779 -2.367 -0.189
H -0.004 -1.076 -2.243
H 0.707 2.468 1.769
C 0.143 0.830 0.583
C 0.398 -0.307 -1.586